**Computed conformers (gas phase, atoms numbered as in the SMILES, hydrogens last, from a machine-learned potential, ±0.1 kcal/mol)**

CC(=O)CN(C)[C@@H]1C[C@@H](B(O)O)CS1:

conformer,shape,ΔE (kcal/mol)
1,C1-C2-C4-N5 175°; C2-C4-N5-C6 -70°; C4-N5-C7-C8 -168°; C8-C9-B10-O11 84°; C9-B10-O11-H27 -1°,0.00
2,C1-C2-C4-N5 -43°; C2-C4-N5-C6 -72°; C4-N5-C7-C8 -176°; C8-C9-B10-O11 36°; C9-B10-O11-H27 177°,1.28
3,C1-C2-C4-N5 42°; C2-C4-N5-C6 70°; C4-N5-C7-C8 58°; C8-C9-B10-O11 47°; C9-B10-O11-H27 178°,1.36
4,C1-C2-C4-N5 41°; C2-C4-N5-C6 77°; C4-N5-C7-C8 70°; C8-C9-B10-O11 161°; C9-B10-O11-H27 -5°,4.71
5,C1-C2-C4-N5 43°; C2-C4-N5-C6 74°; C4-N5-C7-C8 175°; C8-C9-B10-O11 15°; C9-B10-O11-H27 178°,4.89

CC(=O)CN(C)c1cccc(C(C)(C)C)c1:

conformer,shape,ΔE (kcal/mol)
1,C1-C2-C4-N5 28°; C2-C4-N5-C6 -130°; C4-N5-C7-C8 165°; C10-C11-C12-C13 178°,0.00
2,C1-C2-C4-N5 -25°; C2-C4-N5-C6 128°; C4-N5-C7-C8 17°; C10-C11-C12-C13 -2°,0.45
3,C1-C2-C4-N5 32°; C2-C4-N5-C6 -159°; C4-N5-C7-C8 4°; C10-C11-C12-C13 -179°,0.89
4,C1-C2-C4-N5 46°; C2-C4-N5-C6 64°; C4-N5-C7-C8 -37°; C10-C11-C12-C13 120°,1.09
5,C1-C2-C4-N5 36°; C2-C4-N5-C6 78°; C4-N5-C7-C8 45°; C10-C11-C12-C13 60°,1.49

CC(=O)CN(C)c1cccc(N(C)C/C=N\c2cc[nH]c2)c1:

conformer,shape,ΔE (kcal/mol)
1,C1-C2-C4-N5 30°; C2-C4-N5-C6 80°; C4-N5-C7-C8 -147°; C10-C11-N12-C13 6°; C11-N12-C14-C15 96°,0.00
2,C1-C2-C4-N5 -27°; C2-C4-N5-C6 94°; C4-N5-C7-C8 -14°; C10-C11-N12-C13 15°; C11-N12-C14-C15 -64°,2.79
3,C1-C2-C4-N5 30°; C2-C4-N5-C6 -130°; C4-N5-C7-C8 168°; C10-C11-N12-C13 166°; C11-N12-C14-C15 71°,3.67
4,C1-C2-C4-N5 -173°; C2-C4-N5-C6 -105°; C4-N5-C7-C8 156°; C10-C11-N12-C13 12°; C11-N12-C14-C15 81°,3.80
5,C1-C2-C4-N5 30°; C2-C4-N5-C6 -130°; C4-N5-C7-C8 169°; C10-C11-N12-C13 -169°; C11-N12-C14-C15 -71°,4.22

CC(=O)CN(C)c1ccccc1C(C)C:

conformer,shape,ΔE (kcal/mol)
1,C1-C2-C4-N5 33°; C2-C4-N5-C6 -171°; C4-N5-C7-C8 24°; C11-C12-C13-C14 63°,0.00
2,C1-C2-C4-N5 -39°; C2-C4-N5-C6 -74°; C4-N5-C7-C8 29°; C11-C12-C13-C14 62°,0.67
3,C1-C2-C4-N5 171°; C2-C4-N5-C6 69°; C4-N5-C7-C8 108°; C11-C12-C13-C14 57°,1.34
4,C1-C2-C4-N5 97°; C2-C4-N5-C6 70°; C4-N5-C7-C8 107°; C11-C12-C13-C14 60°,1.44
5,C1-C2-C4-N5 175°; C2-C4-N5-C6 74°; C4-N5-C7-C8 -31°; C11-C12-C13-C14 61°,1.89